Enthalpies of isomers (computed, isolated molecules, 298.15 K)

C11H19NO2 (±1 kJ/mol)

isomer	ΔH relative to the lowest isomer listed (kJ/mol)
C[C@@]12CCCC[C@@H]1[C@@H](C(=O)O)[C@H](N)C2	0.0
C[C@@]12CCCC[C@@H]1[C@H](C(=O)O)[C@@H](N)C2	3.9
C[C@@]12CCCC[C@@H]1[C@@H](C(=O)O)[C@@H](N)C2	4.3
C[C@@]12CCCC[C@@H]1[C@H](C(=O)O)[C@H](N)C2	11.9

C8H15NO3 (±2 kJ/mol)

isomer	ΔH relative to the lowest isomer listed (kJ/mol)
CCCC(=O)O[C@@H](C)CC(N)=O	0.0
CCC[C@@H](C)OC(=O)CC(N)=O	1.2
CC(=O)NCOC(=O)CC(C)C	14.3
CC[C@@H](C)OC(=O)CNC(C)=O	17.1
CC(=O)NCC(=O)OCC(C)C	27.1
CC(=O)CCC(=O)OCN(C)C	115.5
CC(=O)CCOC(=O)CN(C)C	147.6
C[C@@H](CCN)OC(=O)C[C@@H]1CO1	202.3

C7H8O2S (±0.8 kJ/mol)

isomer	ΔH relative to the lowest isomer listed (kJ/mol)
C#C[C@@H](C=O)/C=C/[S@@](C)=O	0.0
C#C[C@@H](C=O)/C=C/[S@](C)=O	0.2
C#C[C@@H](C=O)/C=C\[S@](C)=O	3.0
C#C[C@@H](C=O)/C=C\[S@@](C)=O	8.2

C7H6OS (±1.7 kJ/mol)

isomer	ΔH relative to the lowest isomer listed (kJ/mol)
O=CSc1ccccc1	0.0
c1ccc2c(c1)OCS2	17.5
C=Cc1ccc(C=O)s1	60.0
C#Cc1ccc(SC)o1	220.9
C#Cc1ccsc1OC	226.5
COC#Cc1ccsc1	247.3

C10H15NO2 (±1 kJ/mol)

isomer	ΔH relative to the lowest isomer listed (kJ/mol)
C=C[C@@H](C[C@H](C=C)[C@H]1CO1)C(N)=O	0.0
C=C[C@H](C[C@H](C=C)C(N)=O)[C@@H]1CO1	6.9
C=C[C@H](C[C@H](C=C)C(N)=O)[C@H]1CO1	9.3
C=C[C@@H](C[C@H](C=C)[C@@H]1CO1)C(N)=O	9.5

C6H15NO3 (±0.8 kJ/mol)

isomer	ΔH relative to the lowest isomer listed (kJ/mol)
CO[C@@H](O)[C@@H](O)CN(C)C	0.0
CO[C@@H](O)[C@H](O)CN(C)C	6.3

C13H18BrN3O3S (±4 kJ/mol)

isomer	ΔH relative to the lowest isomer listed (kJ/mol)
NS(=O)(=O)[C@@H]1C[C@@H](Br)[C@@H](CCO)[C@@H]1/N=C/c1ccccn1	0.0
C[C@@](CBr)(C[N+](=O)[O-])c1cccc2c1O[C@@](C)(NN)SC2	285.0

C15H18O (±1.1 kJ/mol)

isomer	ΔH relative to the lowest isomer listed (kJ/mol)
CC(=O)C[C@@H]1CCC=C[C@H]1c1ccccc1	0.0
CC(=O)C[C@@H]1CCC=C[C@@H]1c1ccccc1	0.4